**Computed tautomers (gas phase, 298.15 K, ±0.4 kcal/mol)**

| tautomer A | tautomer B | ΔH (A to B) (kcal/mol) | ΔG (A to B) (kcal/mol) |
| --- | --- | --- | --- |
| CC(=O)CC(Br)C#N | CC(O)=CC(Br)C#N | 9.6 | 10.2 |
| CC(=O)CC(Br)C#N | C=C(O)CC(Br)C#N | 11.0 | 11.6 |
| CN(CC(N)=O)N=O | CN(C=C(N)O)N=O | 19.0 | 19.6 |
| CN(CC(N)=O)N=O | CN(CC(=N)O)N=O | 13.3 | 13.1 |
| O=CCNC(=O)NCF | O=CCNC(O)=NCF | 15.0 | 15.5 |
| O=CCNC(=O)NCF | OC=CN=C(O)NCF | 18.9 | 19.5 |
| O=CCNC(=O)NCF | OC=CNC(O)=NCF | 19.5 | 20.8 |
| O=CCNC(=O)NCF | O=CCN=C(O)NCF | 16.3 | 17.1 |
| NC=CC=CC(F)F | N=CCC=CC(F)F | 5.7 | 5.5 |
| CC(=O)C(O)C(F)(F)F | CC(O)=C(O)C(F)(F)F | 12.5 | 12.3 |
| CC(=O)C(O)C(F)(F)F | C=C(O)C(O)C(F)(F)F | 13.1 | 13.3 |
| CC(=O)C(O)C(F)(F)F | CC(O)C(=O)C(F)(F)F | 8.1 | 7.9 |
| O=[N+]([O-])CN=CCBr | [O-][N+](O)=CN=CCBr | 6.9 | 7.7 |
| C#CC=CCNC(C)=O | C#CC=CCNC(=C)O | 24.8 | 25.6 |
| C#CC=CCNC(C)=O | C#CC=CCN=C(C)O | 13.1 | 13.4 |
| Nc1ccc(F)o1 | N=C1CC=C(F)O1 | 0.2 | 0.5 |
| NC(=O)C=C=CCS | N=C(O)C=C=CCS | 12.2 | 12.5 |
| COC1CCC1=O | COC1=C(O)CC1 | 11.9 | 10.8 |
| COC1CCC1=O | COC1CC=C1O | 13.5 | 13.6 |
| C=CC=CNCC=C | C=CCC=NCC=C | 2.0 | 1.5 |
| C=CC(CF)OC(C)=O | C=CC(CF)OC(=C)O | 26.8 | 27.5 |